# Conformers of CO/C(CC#N)=N/O, computed (isolated molecules, atoms numbered as in the SMILES, hydrogens last, ±0.1 kcal/mol)

{"conformer": "1", "shape": "C1-O2-C3-C4 178°; O2-C3-C4-C5 -96°; C3-N7-O8-H14 -179°", "energy_above_the_lowest_kcal_per_mol": 0.00}
{"conformer": "2", "shape": "C1-O2-C3-C4 54°; O2-C3-C4-C5 -91°; C3-N7-O8-H14 179°", "energy_above_the_lowest_kcal_per_mol": 6.41}

14
CO/C(CC#N)=N/O conformer 1, 0.00 kcal/mol
C 0.4528 -2.1937 -0.4510
O 0.8618 -0.8293 -0.5699
C -0.0514 0.0796 -0.2090
C 0.4499 1.4916 -0.3050
C 0.9459 1.9714 0.9856
N 1.3461 2.3511 2.0006
N -1.2147 -0.2766 0.1722
O -1.9781 0.8581 0.5127
H 1.3082 -2.7795 -0.7655
H -0.4053 -2.3876 -1.0904
H 0.1875 -2.4172 0.5798
H 1.2601 1.5255 -1.0295
H -0.3587 2.1419 -0.6299
H -2.8041 0.4646 0.7993

14
CO/C(CC#N)=N/O conformer 2, 6.41 kcal/mol
C -1.6566 -0.6889 0.9367
O -1.3199 -0.6656 -0.4512
C -0.1776 -0.0121 -0.7509
C 1.0934 -0.3987 -0.0343
C 1.3115 0.3911 1.1778
N 1.4584 1.0071 2.1444
N -0.2491 0.8355 -1.6992
O 1.0173 1.3685 -1.9871
H -2.6089 -1.2022 1.0008
H -1.7530 0.3247 1.3239
H -0.9138 -1.2324 1.5207
H 1.0457 -1.4529 0.2342
H 1.9330 -0.2428 -0.7073
H 0.8194 1.9686 -2.7086